**Enthalpies of homolysis of CSCC=CCl (calculated, isolated molecules, 298.15 K, ±1.8 kJ/mol)**

bond: radicals formed | enthalpy of homolysis (kJ/mol)
- C-S: C[S] + [CH2]C=CCl | 243.4
- C-S: methyl radical, [CH3] + [S]CC=CCl | 315.2
- C-H: CS[CH]C=CCl + hydrogen atom, [H] | 340.0
- C-H: [CH2]SCC=CCl + hydrogen atom, [H] | 395.4
- C-C: [CH2]SC + [CH]=CCl | 400.3
- C-Cl: [CH]=CCSC + chlorine atom, [Cl] | 400.8
- C-H: CSCC=[C]Cl + hydrogen atom, [H] | 456.8
- C-H: CSC[C]=CCl + hydrogen atom, [H] | 459.1